Isomers of C12H13NO2S, computed (isolated molecules, 298.15 K, ±0.7 kcal/mol):

isomer	ΔH relative to the lowest isomer listed (kcal/mol)
C[C@@H](CS)OC(=O)Cc1ccc(C#N)cc1	0.0
N#Cc1ccc(CC(=O)SCCCO)cc1	6.2
COc1ccc(CSC(=O)CCC#N)cc1	16.3
CN(Cc1ccco1)C(=O)Cc1cccs1	22.0